Interaction energies (computed, isolated molecules, molecules kept rigid in the shapes that they have in contact, zero with the same shapes far apart, machine-learned potential, ±0.1 kcal/mol):

CN1CC1 and acetonitrile, CC#N, N···C:

| distance (Å) | energy (kcal/mol) |
| --- | --- |
| 2.94 | -2.4 |
| 3.14 | -4.7 |
| 3.34 | -5.2 |
| 3.54 | -4.9 |
| 3.74 | -4.3 |
| 4.04 | -3.4 |
| 4.34 | -2.5 |
| 4.84 | -1.6 |
| 5.34 | -1.0 |
| 6.34 | -0.5 |
| 7.34 | -0.2 |
| 9.34 | -0.1 |

N/C=C/C=C/S and uracil, O=c1cc[nH]c(=O)[nH]1, S···N:

| distance (Å) | energy (kcal/mol) |
| --- | --- |
| 3.19 | -6.1 |
| 3.39 | -9.5 |
| 3.59 | -10.2 |
| 3.79 | -9.8 |
| 3.99 | -8.8 |
| 4.29 | -7.1 |
| 4.59 | -5.6 |
| 5.09 | -3.7 |
| 5.59 | -2.5 |
| 6.59 | -1.2 |
| 7.59 | -0.7 |
| 9.59 | -0.2 |

C1=COC=CC1 and trimethylamine, CN(C)C, C···N:

| distance (Å) | energy (kcal/mol) |
| --- | --- |
| 3.15 | -1.3 |
| 3.35 | -3.0 |
| 3.55 | -3.4 |
| 3.75 | -3.2 |
| 3.95 | -2.8 |
| 4.25 | -2.1 |
| 4.55 | -1.5 |
| 5.05 | -0.9 |
| 5.55 | -0.5 |
| 6.55 | -0.2 |
| 7.55 | -0.1 |
| 9.55 | 0.0 |

N=C(O)CC=O and dimethyl sulfide, CSC, H···S:

| distance (Å) | energy (kcal/mol) |
| --- | --- |
| 1.88 | -2.6 |
| 2.08 | -6.4 |
| 2.28 | -7.3 |
| 2.48 | -6.8 |
| 2.68 | -5.9 |
| 2.98 | -4.4 |
| 3.28 | -3.2 |
| 3.78 | -1.8 |
| 4.28 | -1.0 |
| 5.28 | -0.4 |
| 6.28 | -0.1 |
| 8.28 | 0.0 |

CC(Cl)=C=O and c1cnc[nH]1, C···C:

| distance (Å) | energy (kcal/mol) |
| --- | --- |
| 2.83 | -2.6 |
| 3.03 | -4.7 |
| 3.23 | -5.1 |
| 3.43 | -4.8 |
| 3.63 | -4.3 |
| 3.93 | -3.4 |
| 4.23 | -2.6 |
| 4.73 | -1.7 |
| 5.23 | -1.1 |
| 6.23 | -0.6 |
| 7.23 | -0.3 |
| 9.23 | -0.1 |

CC#CCC=O and ethanol, CCO, C···O:

| distance (Å) | energy (kcal/mol) |
| --- | --- |
| 2.69 | -2.7 |
| 2.89 | -5.3 |
| 3.09 | -5.9 |
| 3.29 | -5.6 |
| 3.49 | -4.9 |
| 3.79 | -3.8 |
| 4.09 | -2.8 |
| 4.59 | -1.7 |
| 5.09 | -1.1 |
| 6.09 | -0.5 |
| 7.09 | -0.3 |
| 9.09 | -0.1 |